Enthalpies of isomers, calculated (isolated molecules, 298.15 K, ±1.2 kJ/mol)

C12H21N3O3S

isomer	relative enthalpy (kJ/mol)
O=C(CC(=O)N[C@H]1CCSCCO1)N[C@@H]1CCCN1	0
O=C(CC(=O)N[C@H]1CCSCCO1)N[C@H]1CCCN1	4

C13H17FN4OS

isomer	relative enthalpy (kJ/mol)
F[C@H]1SCN[C@@H]2CC[C@H](/N=N/c3ccccn3)CO[C@@H]21	0
F[C@H]1SCN[C@H]2CC[C@@H](/N=N/c3ccccn3)CO[C@H]12	12
F[C@H]1SCN[C@H]2CC[C@@H](/N=N/c3ccccn3)CO[C@@H]12	16
F[C@H]1SCN[C@H]2CC[C@H](/N=N/c3ccccn3)CO[C@@H]12	20

C15H19N3

isomer	relative enthalpy (kJ/mol)
C[C@H](c1ccnc2cccnc12)[C@H]1CCCCN1	0
C[C@H](c1ccnc2cccnc12)[C@@H]1CCCCN1	3